# Calculated bond dissociation enthalpies of CSC1CCC(N)CC1O (isolated molecules, 298.15 K, from a machine-learned potential, ±2 kJ/mol)

{"bond": "O-H", "radicals_formed": "CSC1CCC(N)CC1[O] + hydrogen atom ([H])", "bond_dissociation_enthalpy_kj_per_mol": 449.4}
{"bond": "N-H", "radicals_formed": "CSC1CCC([NH])CC1O + hydrogen atom ([H])", "bond_dissociation_enthalpy_kj_per_mol": 423.7}
{"bond": "C-H", "radicals_formed": "CSC1CCC(N)[CH]C1O + hydrogen atom ([H])", "bond_dissociation_enthalpy_kj_per_mol": 422.7}
{"bond": "C-H", "radicals_formed": "CSC1C[CH]C(N)CC1O + hydrogen atom ([H])", "bond_dissociation_enthalpy_kj_per_mol": 418.0}
{"bond": "C-H", "radicals_formed": "CSC1[CH]CC(N)CC1O + hydrogen atom ([H])", "bond_dissociation_enthalpy_kj_per_mol": 409.3}
{"bond": "C-O", "radicals_formed": "CSC1[CH]CC(N)CC1 + hydroxyl radical ([OH])", "bond_dissociation_enthalpy_kj_per_mol": 403.5}
{"bond": "C-H", "radicals_formed": "CS[C]1CCC(N)CC1O + hydrogen atom ([H])", "bond_dissociation_enthalpy_kj_per_mol": 394.8}
{"bond": "C-H", "radicals_formed": "[CH2]SC1CCC(N)CC1O + hydrogen atom ([H])", "bond_dissociation_enthalpy_kj_per_mol": 390.4}
{"bond": "C-H", "radicals_formed": "CSC1CCC(N)C[C]1O + hydrogen atom ([H])", "bond_dissociation_enthalpy_kj_per_mol": 388.0}
{"bond": "C-H", "radicals_formed": "CSC1CC[C](N)CC1O + hydrogen atom ([H])", "bond_dissociation_enthalpy_kj_per_mol": 382.6}
{"bond": "C-N", "radicals_formed": "CSC1CC[CH]CC1O + amino radical ([NH2])", "bond_dissociation_enthalpy_kj_per_mol": 363.6}
{"bond": "C-S", "radicals_formed": "C[S] + NC1CC[CH]C(O)C1", "bond_dissociation_enthalpy_kj_per_mol": 307.9}
{"bond": "C-S", "radicals_formed": "methyl radical ([CH3]) + NC1CCC([S])C(O)C1", "bond_dissociation_enthalpy_kj_per_mol": 304.7}